## Tautomeric equilibria (computed, gas phase, 298.15 K, ±0.02 eV)

tautomer A	tautomer B	ΔH (A to B) (eV)	ΔG (A to B) (eV)
CC(C)C1CC(N(C)C)=C(O)O1	CC(C)C1CC(N(C)C)C(=O)O1	-0.970	-0.947
CC(C)C1=C(O)OC(N(C)C)C1	CC(C)C1CC(N(C)C)OC1=O	-0.992	-0.978
CC(C)C1=C(O)OC(N)C1	CC(C)C1CC(N)OC1=O	-1.060	-1.020
CC(C)C1CC(=O)C(O)O1	CC(C)C1CC(O)C(=O)O1	-0.642	-0.624
CC(C)C1C=C(O)C(O)O1	CC(C)C1CC(O)C(=O)O1	-0.976	-0.966
CC(C)C1CC(O)=C(O)O1	CC(C)C1CC(O)C(=O)O1	-1.200	-1.167